Calculated electron affinities of radicals (isolated molecules, 298.15 K, machine-learned potential, ±2 kJ/mol):

radical	anion	electron affinity (kJ/mol)
CN(C)N1CCC(C[NH])CC1=O	CN(C)N1CCC(C[NH-])CC1=O	109.1
CN(C)N1CCC(CN)[CH]C1=O	CN(C)N1CCC(CN)[CH-]C1=O	162.7
CC1CCC[C]1C(=O)O	CC1CCC[C-]1C(=O)O	147.3
CC1CCCC1C([O])=O	CC1CCCC1C(=O)[O-]	326.5
CCOC(=O)[CH]Br	CCOC(=O)[CH-]Br	193.5
[CH2]C(=O)ON=CC(F)F	[CH2-]C(=O)ON=CC(F)F	226.5
[CH2]C(=O)N(C)CC(C)(C)C	[CH2-]C(=O)N(C)CC(C)(C)C	158.2